Bond dissociation enthalpies (calculated, isolated molecules, 298.15 K, some bonds left out, machine-learned potential, ±0.5 kcal/mol):

O=C(C1CC1)[N+](=O)[O-]:

{"bond": "C-H", "radicals_formed": "O=C([C]1CC1)[N+](=O)[O-] + [H] (hydrogen atom)", "bond_dissociation_enthalpy_kcal_per_mol": 105.5}
{"bond": "C-H", "radicals_formed": "O=C(C1[CH]C1)[N+](=O)[O-] + [H] (hydrogen atom)", "bond_dissociation_enthalpy_kcal_per_mol": 110.1}
{"bond": "C-N", "radicals_formed": "O=[C]C1CC1 + O=[N+][O-]", "bond_dissociation_enthalpy_kcal_per_mol": 51.6}

C=C(C)CC(=N)O:

{"bond": "C-C", "radicals_formed": "C=[C]CC(=N)O + [CH3] (methyl radical)", "bond_dissociation_enthalpy_kcal_per_mol": 100.2}
{"bond": "C-C", "radicals_formed": "C=[C]C + [CH2]C(=N)O", "bond_dissociation_enthalpy_kcal_per_mol": 92.6}
{"bond": "C-C", "radicals_formed": "[CH2]C(=C)C + N=[C]O", "bond_dissociation_enthalpy_kcal_per_mol": 82.7}
{"bond": "C-O", "radicals_formed": "C=C(C)C[C]=N + [OH] (hydroxyl radical)", "bond_dissociation_enthalpy_kcal_per_mol": 108.9}
{"bond": "C-H", "radicals_formed": "[CH]=C(C)CC(=N)O + [H] (hydrogen atom)", "bond_dissociation_enthalpy_kcal_per_mol": 112.4}
{"bond": "C-H", "radicals_formed": "[CH2]C(=C)CC(=N)O + [H] (hydrogen atom)", "bond_dissociation_enthalpy_kcal_per_mol": 88.6}
{"bond": "N-H", "radicals_formed": "C=C(C)CC(=[N])O + [H] (hydrogen atom)", "bond_dissociation_enthalpy_kcal_per_mol": 99.8}
{"bond": "O-H", "radicals_formed": "C=C(C)CC(=N)[O] + [H] (hydrogen atom)", "bond_dissociation_enthalpy_kcal_per_mol": 102.5}

O=C(OCCl)C(O)Cc1ccccc1:

{"bond": "C-O", "radicals_formed": "O=[C]C(O)Cc1ccccc1 + [O]CCl", "bond_dissociation_enthalpy_kcal_per_mol": 98.0}
{"bond": "C-O", "radicals_formed": "[O]C(=O)C(O)Cc1ccccc1 + [CH2]Cl", "bond_dissociation_enthalpy_kcal_per_mol": 87.9}
{"bond": "C-Cl", "radicals_formed": "[CH2]OC(=O)C(O)Cc1ccccc1 + [Cl] (chlorine atom)", "bond_dissociation_enthalpy_kcal_per_mol": 82.4}
{"bond": "C-C", "radicals_formed": "O=[C]OCCl + O[CH]Cc1ccccc1", "bond_dissociation_enthalpy_kcal_per_mol": 91.1}
{"bond": "C-O", "radicals_formed": "O=C([CH]Cc1ccccc1)OCCl + [OH] (hydroxyl radical)", "bond_dissociation_enthalpy_kcal_per_mol": 89.9}
{"bond": "C-C", "radicals_formed": "O=C([CH]O)OCCl + [CH2]c1ccccc1 (benzyl radical)", "bond_dissociation_enthalpy_kcal_per_mol": 64.2}
{"bond": "C-C", "radicals_formed": "[CH2]C(O)C(=O)OCCl + [c]1ccccc1 (phenyl radical)", "bond_dissociation_enthalpy_kcal_per_mol": 104.9}
{"bond": "C-H", "radicals_formed": "O=C(O[CH]Cl)C(O)Cc1ccccc1 + [H] (hydrogen atom)", "bond_dissociation_enthalpy_kcal_per_mol": 98.4}
{"bond": "C-H", "radicals_formed": "O=C(OCCl)[C](O)Cc1ccccc1 + [H] (hydrogen atom)", "bond_dissociation_enthalpy_kcal_per_mol": 82.8}
{"bond": "O-H", "radicals_formed": "[O]C(Cc1ccccc1)C(=O)OCCl + [H] (hydrogen atom)", "bond_dissociation_enthalpy_kcal_per_mol": 110.7}
{"bond": "C-H", "radicals_formed": "O=C(OCCl)C(O)[CH]c1ccccc1 + [H] (hydrogen atom)", "bond_dissociation_enthalpy_kcal_per_mol": 91.7}
{"bond": "C-H", "radicals_formed": "O=C(OCCl)C(O)Cc1[c]cccc1 + [H] (hydrogen atom)", "bond_dissociation_enthalpy_kcal_per_mol": 112.4}
{"bond": "C-H", "radicals_formed": "O=C(OCCl)C(O)Cc1c[c]ccc1 + [H] (hydrogen atom)", "bond_dissociation_enthalpy_kcal_per_mol": 112.5}
{"bond": "C-H", "radicals_formed": "O=C(OCCl)C(O)Cc1cc[c]cc1 + [H] (hydrogen atom)", "bond_dissociation_enthalpy_kcal_per_mol": 112.9}